## Isomers of C5H11NO4S (calculated, isolated molecules, 298.15 K, machine-learned potential, ±0.2 kcal/mol)

isomer: ΔH relative to the lowest isomer listed (kcal/mol)
C[S@](=O)[C@@](N)(O)CCC(=O)O: 0.9
C[S@](=O)[C@](N)(O)CCC(=O)O: 0.0